## Calculated proton affinities (isolated molecules, 298.15 K, ±0.02 eV)

### c1n[nH]c2c1CCCN2

| ion formed | atom | proton affinity (eV) |
| --- | --- | --- |
| c1[nH+][nH]c2c1CCCN2 | N | 9.974 |
| c1n[nH]c2c1CCC[NH2+]2 | N | 9.151 |

### NC(C(=O)O)C(=O)NCBr

| ion formed | atom | proton affinity (eV) |
| --- | --- | --- |
| [NH3+]C(C(=O)O)C(=O)NCBr | N | 9.237 |
| NC(C(=O)O)C(=[OH+])NCBr | O | 9.062 |
| NC(C(=O)NCBr)C(O)=[OH+] | O | 8.698 |

### CC(=O)OC(C=O)C=Cc1ccc(C#N)cc1

| ion formed | atom | proton affinity (eV) |
| --- | --- | --- |
| CC(=[OH+])OC(C=O)C=Cc1ccc(C#N)cc1 | O | 8.635 |
| CC(=O)OC(C=O)C=Cc1ccc(C#[NH+])cc1 | N | 8.539 |
| CC(=O)[OH+]C(C=O)C=Cc1ccc(C#N)cc1 | O | 8.004 |

### ON=C(CCc1ccccc1)C(F)F

| ion formed | atom | proton affinity (eV) |
| --- | --- | --- |
| O[NH+]=C(CCc1ccccc1)C(F)F | N | 8.955 |
| [OH2+]N=C(CCc1ccccc1)C(F)F | O | 8.145 |

### NC1CN(B(O)O)C2OCCC12C=O

| ion formed | atom | proton affinity (eV) |
| --- | --- | --- |
| [NH3+]C1CN(B(O)O)C2OCCC12C=O | N | 9.449 |
| NC1C[NH+](B(O)O)C2OCCC12C=O | N | 9.384 |

### C=Cc1sc(NC)c(S(=O)(=O)Nc2cccnc2)c1OC

| ion formed | atom | proton affinity (eV) |
| --- | --- | --- |
| C=Cc1sc(NC)c(S(=O)(=O)Nc2ccc[nH+]c2)c1OC | N | 9.844 |
| C=Cc1sc([NH2+]C)c(S(=O)(=O)Nc2cccnc2)c1OC | N | 9.317 |
| C=Cc1sc(NC)c(S(=O)(=[OH+])Nc2cccnc2)c1OC | O | 8.763 |

### CC(=O)OCC(O)CCl

| ion formed | atom | proton affinity (eV) |
| --- | --- | --- |
| CC(=[OH+])OCC(O)CCl | O | 8.823 |
| CC(=O)[OH+]CC(O)CCl | O | 8.053 |

### CC=COCc1ccc(F)cc1

| ion formed | atom | proton affinity (eV) |
| --- | --- | --- |
| CC=C[OH+]Cc1ccc(F)cc1 | O | 8.405 |

### NC(=O)c1ccc(N)cc1

| ion formed | atom | proton affinity (eV) |
| --- | --- | --- |
| NC(=[OH+])c1ccc(N)cc1 | O | 9.609 |
| NC(=O)c1ccc([NH3+])cc1 | N | 8.925 |

### N#CC1CNCCO1

| ion formed | atom | proton affinity (eV) |
| --- | --- | --- |
| N#CC1C[NH2+]CCO1 | N | 9.221 |
| [NH+]#CC1CNCCO1 | N | 8.316 |
| N#CC1CNCC[OH+]1 | O | 7.883 |